## Reaction energies, calculated (gas phase, 298.15 K, machine-learned potential, ±3 kJ/mol)

reaction: type | ΔH (kJ/mol) | ΔG (kJ/mol) | log10 K
C#CC1CCCC1C#N + C (methane) -> C#CC1CCCC1C + C#N (hydrogen cyanide): exchange of groups with methane | 32.2 | 28.8 | -5.0